Vibrations, calculated (gas phase, harmonic):

CC(=O)C[P@@H]NC(C)=O, C5H10NO2P

Frequencies (harmonic, cm-1): 57, 82, 95, 108, 117, 134, 163, 229, 318, 373, 394, 488, 502, 565, 587, 620, 672, 735, 780, 853, 912, 937, 983, 1006, 1032, 1049, 1059, 1138, 1220, 1246, 1271, 1397, 1398, 1442, 1449, 1467, 1483, 1484, 1496, 1753, 1763, 2446, 3043, 3049, 3053, 3121, 3121, 3130, 3168, 3171, 3634
Zero-point energy: 393.5 kJ/mol
Entropy at 298.15 K (vibrations below 60 cm^-1 counted as 60): 435.3 J/(mol K)
Rotational constants (GHz): 1.688, 1.258, 0.940

C=CO[C@@H](N)/C=C/c1ccc([N+](=O)[O-])cc1, C11H12N2O3

Frequencies (harmonic, cm-1): 21, 44, 55, 60, 81, 140, 153, 180, 212, 231, 260, 314, 336, 355, 408, 418, 452, 482, 500, 535, 592, 624, 642, 694, 701, 714, 762, 825, 834, 838, 848, 850, 876, 896, 962, 977, 986, 996, 997, 1001, 1012, 1033, 1122, 1134, 1174, 1200, 1218, 1228, 1265, 1307, 1324, 1341, 1344, 1353, 1372, 1385, 1438, 1446, 1461, 1535, 1581, 1646, 1650, 1665, 1674, 1706, 3036, 3170, 3179, 3182, 3190, 3200, 3202, 3235, 3236, 3272, 3518, 3610
Zero-point energy: 577.2 kJ/mol
Entropy at 298.15 K (vibrations below 60 cm^-1 counted as 60): 516.7 J/(mol K)
Rotational constants (GHz): 1.452, 0.185, 0.170

C=C[C@@H](C=O)N/C=C/[C@H]1CO1, C8H11NO2

Frequencies (harmonic, cm-1): 51, 55, 66, 108, 131, 137, 194, 236, 250, 325, 380, 436, 469, 526, 573, 651, 664, 763, 792, 808, 828, 896, 946, 951, 974, 983, 1017, 1041, 1066, 1104, 1128, 1157, 1162, 1179, 1254, 1278, 1286, 1306, 1326, 1334, 1350, 1405, 1431, 1455, 1517, 1522, 1683, 1718, 1780, 2932, 2970, 3106, 3117, 3142, 3172, 3185, 3195, 3206, 3240, 3593
Zero-point energy: 469.8 kJ/mol
Entropy at 298.15 K (vibrations below 60 cm^-1 counted as 60): 451.2 J/(mol K)
Rotational constants (GHz): 2.010, 0.525, 0.445

C=C[C@@H](C=O)N/C=C\[C@H]1CO1, C8H11NO2

Frequencies (harmonic, cm-1): 42, 73, 82, 90, 111, 156, 232, 261, 285, 324, 365, 418, 546, 553, 616, 712, 712, 747, 780, 797, 854, 886, 945, 956, 960, 977, 1016, 1019, 1053, 1064, 1111, 1140, 1180, 1186, 1228, 1255, 1280, 1293, 1326, 1356, 1397, 1413, 1446, 1456, 1513, 1526, 1691, 1722, 1788, 2914, 2995, 3115, 3131, 3152, 3158, 3164, 3198, 3221, 3254, 3523
Zero-point energy: 471.1 kJ/mol
Entropy at 298.15 K (vibrations below 60 cm^-1 counted as 60): 442.9 J/(mol K)
Rotational constants (GHz): 1.707, 0.727, 0.670

N#Cc1cc(Cc2conn2)c2c(c1)[C@@H](C(N)=O)CCC2, C15H14N4O2

Frequencies (harmonic, cm-1): 14, 35, 40, 50, 56, 88, 121, 127, 165, 172, 198, 224, 238, 283, 309, 312, 336, 338, 385, 412, 440, 451, 515, 536, 563, 589, 598, 622, 628, 637, 659, 691, 696, 716, 754, 759, 774, 834, 864, 887, 900, 913, 916, 928, 949, 977, 982, 1019, 1041, 1048, 1080, 1102, 1115, 1144, 1159, 1192, 1193, 1208, 1228, 1231, 1250, 1271, 1294, 1304, 1313, 1321, 1346, 1368, 1378, 1389, 1403, 1414, 1439, 1458, 1475, 1495, 1498, 1505, 1510, 1620, 1628, 1629, 1657, 1756, 2280, 3009, 3032, 3048, 3054, 3058, 3086, 3092, 3097, 3108, 3182, 3192, 3265, 3608, 3750
Zero-point energy: 717.9 kJ/mol
Entropy at 298.15 K (vibrations below 60 cm^-1 counted as 60): 579.2 J/(mol K)
Rotational constants (GHz): 0.370, 0.256, 0.187